Calculated bonds broken and formed (isolated molecules, 298.15 K, bond dissociation enthalpies in kJ/mol, from a machine-learned potential, ±2 kJ/mol)

C=Cc1c(OC)cccc1C(C)=O + hydrogen fluoride, F -> fluoromethane, CF + C=Cc1c(C=O)cccc1OC: ΔH 77 kJ/mol
  broken: C-C in C=Cc1c(OC)cccc1C(C)=O 343, F-H in hydrogen fluoride, F 570
  formed: C-F in fluoromethane, CF 461, C-H in C=Cc1c(C=O)cccc1OC 375